# Deprotonation enthalpies (computed, isolated molecules, 298.15 K, from a machine-learned potential, ±0.02 eV)

## COC(=O)c1cc(OC(C)=O)[nH]n1

ion formed: atom; deprotonation enthalpy (eV)
COC(=O)c1cc(OC(C)=O)[n-]n1: N; 14.627
[CH2-]C(=O)Oc1cc(C(=O)OC)n[nH]1: C; 15.073

## COC(=O)c1cc(OC(C)=O)n[nH]1

COC(=O)c1cc(OC(C)=O)n[n-]1: N; 14.621
[CH2-]C(=O)Oc1cc(C(=O)OC)[nH]n1: C; 15.608